# Acidities (computed, gas phase, 298.15 K, ±0.5 kcal/mol)

## N#CC=CCC(N)=O

ion formed	atom	deprotonation enthalpy (kcal/mol)
N#CC=C[CH-]C(N)=O	C	338.6
N#CC=CCC([NH-])=O	N	349.2

## CSCC(C)C(=O)O

ion formed	atom	deprotonation enthalpy (kcal/mol)
CSCC(C)C(=O)[O-]	O	339.7
CSC[C-](C)C(=O)O	C	359.1

## OCCC1COOO1

ion formed	atom	deprotonation enthalpy (kcal/mol)
[O-]CCC1COOO1	O	361.9

## OCc1ncn[nH]1

ion formed	atom	deprotonation enthalpy (kcal/mol)
OCc1ncn[n-]1	N	337.8
[O-]Cc1ncn[nH]1	O	356.0

## N=C(S)CC(N)=O

ion formed	atom	deprotonation enthalpy (kcal/mol)
N=C([S-])CC(N)=O	S	325.6
N=C(S)[CH-]C(N)=O	C	346.5